## Bond dissociation enthalpy by substituent (calculated, gas phase, 298.15 K, machine-learned potential, ±0.02 eV)

| substituent | molecule | product | bond dissociation enthalpy (eV) |
| --- | --- | --- | --- |
| vinyl | C=CCC(O)CCN | C=CCC(O)[CH]CN + [H] | 4.300 |
| hydroperoxy | NCCC(O)COO | NC[CH]C(O)COO + [H] | 4.307 |
| isopropyl | CC(C)CC(O)CCN | CC(C)CC(O)[CH]CN + [H] | 4.315 |
| aminomethyl | NCCC(O)CCN | NC[CH]C(O)CCN + [H] | 4.342 |
| trifluoromethyl | NCCC(O)CC(F)(F)F | NC[CH]C(O)CC(F)(F)F + [H] | 4.346 |
| ethynyl | C#CCC(O)CCN | C#CCC(O)[CH]CN + [H] | 4.348 |
| chloro | NCCC(O)CCl | NC[CH]C(O)CCl + [H] | 4.378 |
| methyl | CCC(O)CCN | CCC(O)[CH]CN + [H] | 4.381 |
| amino | NCCC(O)CN | NC[CH]C(O)CN + [H] | 4.383 |
| H | CC(O)CCN | CC(O)[CH]CN + [H] | 4.383 |
| hydroxy | NCCC(O)CO | NC[CH]C(O)CO + [H] | 4.396 |
| phenyl | NCCC(O)Cc1ccccc1 | NC[CH]C(O)Cc1ccccc1 + [H] | 4.397 |